**Reaction enthalpies from bond strengths, computed (isolated molecules, 298.15 K, bond dissociation enthalpies in kJ/mol, ±2 kJ/mol)**

C=CC(C=O)CC(C=C)COC + Cl (hydrogen chloride) -> C=CC(C=O)CC(C=C)CCl + CO (methanol): ΔH -4.1 kJ/mol
  broken: C-O in C=CC(C=O)CC(C=C)COC 359.4, Cl-H in Cl (hydrogen chloride) 431.1
  formed: C-Cl in C=CC(C=O)CC(C=C)CCl 356.5, O-H in CO (methanol) 438.1